**Calculated enthalpies of homolysis (isolated molecules, 298.15 K, machine-learned potential, ±0.02 eV)**

CC(=O)NCCCCCC(F)(F)F

{"bond": "C-C", "radicals_formed": "[CH2]NC(C)=O + [CH2]CCCC(F)(F)F", "enthalpy_of_homolysis_ev": 3.596}
{"bond": "C-C", "radicals_formed": "[CH3] (methyl radical) + O=[C]NCCCCCC(F)(F)F", "enthalpy_of_homolysis_ev": 3.831}
{"bond": "C-C", "radicals_formed": "[CH2]CCNC(C)=O + [CH2]CC(F)(F)F", "enthalpy_of_homolysis_ev": 3.892}
{"bond": "C-C", "radicals_formed": "[CH2]CNC(C)=O + [CH2]CCC(F)(F)F", "enthalpy_of_homolysis_ev": 3.895}
{"bond": "C-C", "radicals_formed": "[CH2]CCCNC(C)=O + [CH2]C(F)(F)F", "enthalpy_of_homolysis_ev": 4.023}
{"bond": "C-H", "radicals_formed": "CC(=O)N[CH]CCCCC(F)(F)F + [H] (hydrogen atom)", "enthalpy_of_homolysis_ev": 4.043}
{"bond": "C-N", "radicals_formed": "CC([NH])=O + [CH2]CCCCC(F)(F)F", "enthalpy_of_homolysis_ev": 4.141}
{"bond": "C-N", "radicals_formed": "C[C]=O (acetyl radical) + [NH]CCCCCC(F)(F)F", "enthalpy_of_homolysis_ev": 4.177}
{"bond": "C-H", "radicals_formed": "CC(=O)NCC[CH]CCC(F)(F)F + [H] (hydrogen atom)", "enthalpy_of_homolysis_ev": 4.254}
{"bond": "C-H", "radicals_formed": "[CH2]C(=O)NCCCCCC(F)(F)F + [H] (hydrogen atom)", "enthalpy_of_homolysis_ev": 4.284}
{"bond": "C-H", "radicals_formed": "CC(=O)NC[CH]CCCC(F)(F)F + [H] (hydrogen atom)", "enthalpy_of_homolysis_ev": 4.286}
{"bond": "C-H", "radicals_formed": "CC(=O)NCCC[CH]CC(F)(F)F + [H] (hydrogen atom)", "enthalpy_of_homolysis_ev": 4.314}
{"bond": "C-H", "radicals_formed": "CC(=O)NCCCC[CH]C(F)(F)F + [H] (hydrogen atom)", "enthalpy_of_homolysis_ev": 4.385}
{"bond": "C-C", "radicals_formed": "[CH2]CCCCNC(C)=O + F[C](F)F", "enthalpy_of_homolysis_ev": 4.401}
{"bond": "N-H", "radicals_formed": "CC(=O)[N]CCCCCC(F)(F)F + [H] (hydrogen atom)", "enthalpy_of_homolysis_ev": 4.622}
{"bond": "C-F", "radicals_formed": "CC(=O)NCCCCC[C](F)F + [F] (fluorine atom)", "enthalpy_of_homolysis_ev": 5.539}

CC(C)(O)CO

{"bond": "C-C", "radicals_formed": "C[C](C)O + [CH2]O", "enthalpy_of_homolysis_ev": 3.663}
{"bond": "C-C", "radicals_formed": "[CH3] (methyl radical) + C[C](O)CO", "enthalpy_of_homolysis_ev": 3.710}
{"bond": "C-H", "radicals_formed": "CC(C)(O)[CH]O + [H] (hydrogen atom)", "enthalpy_of_homolysis_ev": 4.111}
{"bond": "C-O", "radicals_formed": "[CH2]C(C)(C)O + [OH] (hydroxyl radical)", "enthalpy_of_homolysis_ev": 4.189}
{"bond": "C-O", "radicals_formed": "C[C](C)CO + [OH] (hydroxyl radical)", "enthalpy_of_homolysis_ev": 4.247}
{"bond": "C-H", "radicals_formed": "[CH2]C(C)(O)CO + [H] (hydrogen atom)", "enthalpy_of_homolysis_ev": 4.439}
{"bond": "O-H", "radicals_formed": "CC(C)(O)C[O] + [H] (hydrogen atom)", "enthalpy_of_homolysis_ev": 4.558}
{"bond": "O-H", "radicals_formed": "CC(C)([O])CO + [H] (hydrogen atom)", "enthalpy_of_homolysis_ev": 4.617}

OCN1CSCC1Br

{"bond": "C-Br", "radicals_formed": "OCN1[CH]CSC1 + [Br] (bromine atom)", "enthalpy_of_homolysis_ev": 2.990}
{"bond": "C-N", "radicals_formed": "[CH2]O + BrC1CSC[N]1", "enthalpy_of_homolysis_ev": 3.647}
{"bond": "C-H", "radicals_formed": "OCN1CS[CH]C1Br + [H] (hydrogen atom)", "enthalpy_of_homolysis_ev": 3.825}
{"bond": "C-H", "radicals_formed": "OCN1[CH]SCC1Br + [H] (hydrogen atom)", "enthalpy_of_homolysis_ev": 3.845}
{"bond": "C-O", "radicals_formed": "[OH] (hydroxyl radical) + [CH2]N1CSCC1Br", "enthalpy_of_homolysis_ev": 4.030}
{"bond": "C-H", "radicals_formed": "OCN1CSC[C]1Br + [H] (hydrogen atom)", "enthalpy_of_homolysis_ev": 4.103}
{"bond": "C-H", "radicals_formed": "O[CH]N1CSCC1Br + [H] (hydrogen atom)", "enthalpy_of_homolysis_ev": 4.193}
{"bond": "O-H", "radicals_formed": "[O]CN1CSCC1Br + [H] (hydrogen atom)", "enthalpy_of_homolysis_ev": 4.644}

COc1ccc(C2CCC(OC)C2=O)cc1

{"bond": "C-O", "radicals_formed": "[CH3] (methyl radical) + COC1CCC(c2ccc([O])cc2)C1=O", "enthalpy_of_homolysis_ev": 2.772}
{"bond": "C-O", "radicals_formed": "COc1ccc(C2CC[CH]C2=O)cc1 + C[O] (methoxy radical)", "enthalpy_of_homolysis_ev": 3.329}
{"bond": "C-H", "radicals_formed": "COc1ccc([C]2CCC(OC)C2=O)cc1 + [H] (hydrogen atom)", "enthalpy_of_homolysis_ev": 3.375}
{"bond": "C-O", "radicals_formed": "COc1ccc(C2CCC([O])C2=O)cc1 + [CH3] (methyl radical)", "enthalpy_of_homolysis_ev": 3.484}
{"bond": "C-H", "radicals_formed": "CO[C]1CCC(c2ccc(OC)cc2)C1=O + [H] (hydrogen atom)", "enthalpy_of_homolysis_ev": 3.502}
{"bond": "C-C", "radicals_formed": "COc1cc[c]cc1 + COC1CC[CH]C1=O", "enthalpy_of_homolysis_ev": 4.088}
{"bond": "C-H", "radicals_formed": "[CH2]OC1CCC(c2ccc(OC)cc2)C1=O + [H] (hydrogen atom)", "enthalpy_of_homolysis_ev": 4.207}
{"bond": "C-H", "radicals_formed": "[CH2]Oc1ccc(C2CCC(OC)C2=O)cc1 + [H] (hydrogen atom)", "enthalpy_of_homolysis_ev": 4.229}
{"bond": "C-H", "radicals_formed": "COc1ccc(C2[CH]CC(OC)C2=O)cc1 + [H] (hydrogen atom)", "enthalpy_of_homolysis_ev": 4.294}
{"bond": "C-H", "radicals_formed": "COc1ccc(C2C[CH]C(OC)C2=O)cc1 + [H] (hydrogen atom)", "enthalpy_of_homolysis_ev": 4.344}
{"bond": "C-O", "radicals_formed": "C[O] (methoxy radical) + COC1CCC(c2cc[c]cc2)C1=O", "enthalpy_of_homolysis_ev": 4.418}
{"bond": "C-H", "radicals_formed": "COc1c[c]c(C2CCC(OC)C2=O)cc1 + [H] (hydrogen atom)", "enthalpy_of_homolysis_ev": 4.877}
{"bond": "C-H", "radicals_formed": "COc1[c]cc(C2CCC(OC)C2=O)cc1 + [H] (hydrogen atom)", "enthalpy_of_homolysis_ev": 4.878}

CSc1cccc(C(=O)CN)c1

{"bond": "C-S", "radicals_formed": "[CH3] (methyl radical) + NCC(=O)c1cccc([S])c1", "enthalpy_of_homolysis_ev": 2.963}
{"bond": "C-H", "radicals_formed": "CSc1cccc(C(=O)[CH]N)c1 + [H] (hydrogen atom)", "enthalpy_of_homolysis_ev": 3.275}
{"bond": "C-C", "radicals_formed": "CSc1cccc([C]=O)c1 + [CH2]N", "enthalpy_of_homolysis_ev": 3.366}
{"bond": "C-N", "radicals_formed": "[CH2]C(=O)c1cccc(SC)c1 + [NH2] (amino radical)", "enthalpy_of_homolysis_ev": 3.498}
{"bond": "C-S", "radicals_formed": "C[S] + NCC(=O)c1c[c]ccc1", "enthalpy_of_homolysis_ev": 3.765}
{"bond": "C-H", "radicals_formed": "[CH2]Sc1cccc(C(=O)CN)c1 + [H] (hydrogen atom)", "enthalpy_of_homolysis_ev": 4.102}
{"bond": "C-C", "radicals_formed": "CSc1c[c]ccc1 + NC[C]=O", "enthalpy_of_homolysis_ev": 4.240}
{"bond": "N-H", "radicals_formed": "CSc1cccc(C(=O)C[NH])c1 + [H] (hydrogen atom)", "enthalpy_of_homolysis_ev": 4.346}
{"bond": "C-H", "radicals_formed": "CSc1[c]c(C(=O)CN)ccc1 + [H] (hydrogen atom)", "enthalpy_of_homolysis_ev": 4.835}
{"bond": "C-H", "radicals_formed": "CSc1cc[c]c(C(=O)CN)c1 + [H] (hydrogen atom)", "enthalpy_of_homolysis_ev": 4.872}
{"bond": "C-H", "radicals_formed": "CSc1[c]ccc(C(=O)CN)c1 + [H] (hydrogen atom)", "enthalpy_of_homolysis_ev": 4.895}
{"bond": "C-H", "radicals_formed": "CSc1c[c]cc(C(=O)CN)c1 + [H] (hydrogen atom)", "enthalpy_of_homolysis_ev": 4.895}

CCCC(O)CSC

{"bond": "C-S", "radicals_formed": "CCCC(O)C[S] + [CH3] (methyl radical)", "enthalpy_of_homolysis_ev": 3.202}
{"bond": "C-S", "radicals_formed": "[CH2]C(O)CCC + C[S]", "enthalpy_of_homolysis_ev": 3.278}
{"bond": "C-C", "radicals_formed": "CCC[CH]O + [CH2]SC", "enthalpy_of_homolysis_ev": 3.525}
{"bond": "C-C", "radicals_formed": "[CH2]CC + CSC[CH]O", "enthalpy_of_homolysis_ev": 3.701}
{"bond": "C-C", "radicals_formed": "[CH3] (methyl radical) + [CH2]CC(O)CSC", "enthalpy_of_homolysis_ev": 3.881}
{"bond": "C-C", "radicals_formed": "[CH2]C (ethyl radical) + [CH2]C(O)CSC", "enthalpy_of_homolysis_ev": 3.892}
{"bond": "C-H", "radicals_formed": "CCC[C](O)CSC + [H] (hydrogen atom)", "enthalpy_of_homolysis_ev": 4.020}
{"bond": "C-H", "radicals_formed": "[CH2]SCC(O)CCC + [H] (hydrogen atom)", "enthalpy_of_homolysis_ev": 4.091}
{"bond": "C-H", "radicals_formed": "CCCC(O)[CH]SC + [H] (hydrogen atom)", "enthalpy_of_homolysis_ev": 4.141}
{"bond": "C-O", "radicals_formed": "CCC[CH]CSC + [OH] (hydroxyl radical)", "enthalpy_of_homolysis_ev": 4.179}
{"bond": "C-H", "radicals_formed": "C[CH]CC(O)CSC + [H] (hydrogen atom)", "enthalpy_of_homolysis_ev": 4.295}
{"bond": "C-H", "radicals_formed": "CC[CH]C(O)CSC + [H] (hydrogen atom)", "enthalpy_of_homolysis_ev": 4.348}
{"bond": "C-H", "radicals_formed": "[CH2]CCC(O)CSC + [H] (hydrogen atom)", "enthalpy_of_homolysis_ev": 4.394}
{"bond": "O-H", "radicals_formed": "CCCC([O])CSC + [H] (hydrogen atom)", "enthalpy_of_homolysis_ev": 4.661}